Calculated enthalpies of homolysis (gas phase, 298.15 K, ±2 kJ/mol):

**CSCCC=O**

bond	radicals formed	enthalpy of homolysis (kJ/mol)
C-S	[CH3] + O=CCC[S]	306
C-S	C[S] + [CH2]CC=O	302
C-C	[CH2]SC + [CH2]C=O	312
C-C	[CH2]CSC + [CH]=O	344
C-H	[CH2]SCCC=O + [H]	390
C-H	CS[CH]CC=O + [H]	386
C-H	CSC[CH]C=O + [H]	378
C-H	CSCC[C]=O + [H]	373

**C=C(C=Cc1ccc(C#N)cc1)COC**

bond	radicals formed	enthalpy of homolysis (kJ/mol)
C-C	C=[C]COC + [CH]=Cc1ccc(C#N)cc1	485
C-C	[CH]=CC(=C)COC + N#Cc1cc[c]cc1	494
C-C	C=C(C=Cc1cc[c]cc1)COC + [C]#N	562
C-C	C=[C]C=Cc1ccc(C#N)cc1 + [CH2]OC	347
C-O	[CH2]C(=C)C=Cc1ccc(C#N)cc1 + C[O]	310
C-O	C=C(C=Cc1ccc(C#N)cc1)C[O] + [CH3]	353
C-H	[CH]=C(C=Cc1ccc(C#N)cc1)COC + [H]	470
C-H	C=C([C]=Cc1ccc(C#N)cc1)COC + [H]	431
C-H	C=C(C=[C]c1ccc(C#N)cc1)COC + [H]	432
C-H	C=C(C=Cc1[c]cc(C#N)cc1)COC + [H]	471
C-H	C=C(C=Cc1c[c]c(C#N)cc1)COC + [H]	478
C-H	C=C([CH]OC)C=Cc1ccc(C#N)cc1 + [H]	350
C-H	[CH2]OCC(=C)C=Cc1ccc(C#N)cc1 + [H]	405